Computed reaction energies (isolated molecules, 298.15 K, ±4 kJ/mol)

| reaction | type | reaction enthalpy (kJ/mol) | ΔG (kJ/mol) |
| --- | --- | --- | --- |
| CC(=O)c1cccc(C(=O)OCC(F)(F)F)c1 + ClCl (chlorine) -> CC(=O)c1cc(C(=O)OCC(F)(F)F)ccc1Cl + Cl (hydrogen chloride) | chlorination of the aromatic ring | -102 | -98 |